**Acidities, calculated (gas phase, 298.15 K, ±2 kJ/mol)**

O=Cc1cccc(C(=O)CCl)c1:

ion formed: atom | deprotonation enthalpy (kJ/mol)
- O=Cc1cccc(C(=O)[CH-]Cl)c1: C | 1440

C=Cc1ccc2nc(O)[nH]c2c1:

- C=Cc1ccc2nc([O-])[nH]c2c1: O | 1376
- C=Cc1ccc2nc(O)[n-]c2c1: N | 1404

CC(C)(C)C1CCSN1:

- CC(C)(C)C1CCS[N-]1: N | 1557

O=CC1NC(=O)C1Oc1ccccc1:

- O=CC1[N-]C(=O)C1Oc1ccccc1: N | 1417
- O=C[C-]1NC(=O)C1Oc1ccccc1: C | 1466
- O=CC1NC(=O)[C-]1Oc1ccccc1: C | 1486

CC(C)(C)CPCN:

- CC(C)(C)CPC[NH-]: N | 1611